# Computed acidities (isolated molecules, 298.15 K, ±0.02 eV)

## NNC1CSCCCN1

{"ion_formed": "NNC1CSCCC[N-]1", "atom": "N", "deprotonation_enthalpy_ev": 16.338}
{"ion_formed": "N[N-]C1CSCCCN1", "atom": "N", "deprotonation_enthalpy_ev": 16.523}
{"ion_formed": "[NH-]NC1CSCCCN1", "atom": "N", "deprotonation_enthalpy_ev": 16.842}

## NNC1Cc2nonc21

{"ion_formed": "[NH-]NC1Cc2nonc21", "atom": "N", "deprotonation_enthalpy_ev": 16.375}

## NNC1NCCN1

{"ion_formed": "NNC1[N-]CCN1", "atom": "N", "deprotonation_enthalpy_ev": 16.378}
{"ion_formed": "[NH-]NC1NCCN1", "atom": "N", "deprotonation_enthalpy_ev": 16.630}
{"ion_formed": "N[N-]C1NCCN1", "atom": "N", "deprotonation_enthalpy_ev": 16.651}

## NNC1OCSC1NO

{"ion_formed": "NNC1OCSC1N[O-]", "atom": "O", "deprotonation_enthalpy_ev": 15.689}
{"ion_formed": "[NH-]NC1OCSC1NO", "atom": "N", "deprotonation_enthalpy_ev": 16.602}

## NNC1SCOC1C=O

{"ion_formed": "NNC1SCO[C-]1C=O", "atom": "C", "deprotonation_enthalpy_ev": 15.232}
{"ion_formed": "[NH-]NC1SCOC1C=O", "atom": "N", "deprotonation_enthalpy_ev": 16.346}

## NNCc1cnno1

{"ion_formed": "N[N-]Cc1cnno1", "atom": "N", "deprotonation_enthalpy_ev": 16.276}
{"ion_formed": "[NH-]NCc1cnno1", "atom": "N", "deprotonation_enthalpy_ev": 16.425}

## NNCc1nnc[nH]1

{"ion_formed": "NNCc1nnc[n-]1", "atom": "N", "deprotonation_enthalpy_ev": 14.514}
{"ion_formed": "N[N-]Cc1nnc[nH]1", "atom": "N", "deprotonation_enthalpy_ev": 16.197}

## NNCn1ncnc1F

{"ion_formed": "[NH-]NCn1ncnc1F", "atom": "N", "deprotonation_enthalpy_ev": 16.519}

## NNc1c[nH]cn1

{"ion_formed": "NNc1c[n-]cn1", "atom": "N", "deprotonation_enthalpy_ev": 15.067}
{"ion_formed": "N[N-]c1c[nH]cn1", "atom": "N", "deprotonation_enthalpy_ev": 16.261}
{"ion_formed": "[NH-]Nc1c[nH]cn1", "atom": "N", "deprotonation_enthalpy_ev": 16.854}

## NNc1cc(F)cnn1

{"ion_formed": "N[N-]c1cc(F)cnn1", "atom": "N", "deprotonation_enthalpy_ev": 15.049}
{"ion_formed": "[NH-]Nc1cc(F)cnn1", "atom": "N", "deprotonation_enthalpy_ev": 15.927}

## NNc1cc(O)on1

{"ion_formed": "NNc1cc([O-])on1", "atom": "O", "deprotonation_enthalpy_ev": 14.243}
{"ion_formed": "N[N-]c1cc(O)on1", "atom": "N", "deprotonation_enthalpy_ev": 15.606}
{"ion_formed": "[NH-]Nc1cc(O)on1", "atom": "N", "deprotonation_enthalpy_ev": 16.472}